# Computed proton affinities of CC(C)(C)C=C=CO (gas phase, 298.15 K, ±1.9 kJ/mol)

ion formed           atom  proton affinity (kJ/mol)
CC(C)(C)C=C=C[OH2+]  O     767